## Bonds broken and formed, calculated (isolated molecules, 298.15 K, bond dissociation enthalpies in kcal/mol, machine-learned potential, ±0.5 kcal/mol)

CCN1CCC(C(C)=O)CC1=O + hydrogen, [H][H] → CC(=O)C1CCN(C)C(=O)C1 + methane, C: ΔH -10.9 kcal/mol
  broken: C-C in CCN1CCC(C(C)=O)CC1=O 83.4, H-H in hydrogen, [H][H] 104.1
  formed: C-H in CC(=O)C1CCN(C)C(=O)C1 93.7, C-H in methane, C 104.7